Distorted molecules: calculated positions (Å), relaxed positions (Å), forces (kcal/mol/Å, ±0.2) and work on the way back, half of force times distance (kcal/mol); atoms in the order of the SMILES, hydrogens last

**FC(F)(F)O/C=C\[C@H]1C[C@@H]1c1ccco1**

24
positions, relaxed positions, forces, work
F -2.803 -4.021 0.891 -2.566 -4.008 0.928 51.2 31.9 -17.8 5.9
C -2.365 -3.386 -0.254 -2.410 -3.352 -0.222 -177.4 147.4 89.1 7.9
F -3.732 -2.780 -0.650 -3.571 -2.842 -0.580 82.5 -16.1 14.3 7.6
F -2.156 -4.215 -1.082 -2.042 -4.254 -1.135 56.3 -94.1 -102.4 7.8
O -1.491 -2.242 -0.192 -1.527 -2.343 -0.118 -100.2 -79.7 -10.2 5.5
C -0.331 -2.734 0.134 -0.238 -2.709 0.258 213.3 16.4 72.5 14.6
C 0.672 -1.894 0.674 0.620 -1.777 0.654 -172.7 50.3 -54.1 8.0
C 0.277 -0.391 0.710 0.317 -0.343 0.764 -73.2 17.0 47.8 0.2
C 0.889 0.430 1.933 1.048 0.492 1.783 113.8 -118.3 -90.0 12.1
C 1.265 0.552 0.211 1.357 0.655 0.319 14.4 56.4 3.5 3.8
C 0.749 1.871 -0.385 0.913 1.857 -0.392 3.3 34.2 -25.1 0.1
C -0.353 2.316 -1.249 -0.214 2.178 -1.080 76.2 -98.5 77.4 18.6
C 0.015 3.604 -1.688 -0.048 3.532 -1.520 -13.7 -0.5 33.6 3.3
C 1.199 3.956 -1.031 1.167 3.924 -1.071 -124.2 -136.9 -27.6 4.7
O 1.678 3.009 -0.250 1.769 2.921 -0.377 -21.0 -55.0 -7.9 2.0
H 0.145 -3.741 0.025 -0.005 -3.758 0.175 -45.5 6.4 -12.2 2.4
H 1.660 -2.001 0.851 1.617 -2.112 0.905 64.9 -32.2 11.2 0.7
H -1.017 0.026 0.593 -0.710 -0.069 0.572 97.0 -41.6 0.5 16.9
H 0.590 1.359 2.198 0.493 1.283 2.262 -24.2 54.5 25.7 -0.1
H 1.941 -0.096 2.327 1.786 -0.002 2.398 -74.5 39.1 -11.1 7.2
H 2.324 0.244 -0.163 2.301 0.241 -0.014 -49.4 9.0 20.7 2.1
H -1.075 1.442 -1.298 -1.051 1.528 -1.260 6.0 46.5 -20.0 1.7
H -0.782 4.246 -2.024 -0.736 4.125 -2.096 14.7 12.6 -17.2 0.2
H 1.523 4.832 -1.148 1.725 4.837 -1.153 82.5 151.3 -0.7 8.7

Sum of the work: 142.0 kcal/mol. Energy above the relaxed shape: 157.2 kcal/mol

**S[C@H]1O[C@H]1Oc1ccccc1**

19
positions, relaxed positions, forces, work
S -2.497 0.158 -3.290 -2.497 0.158 -3.290 0.2 0.1 0.3 0.0
C -0.881 0.839 -3.038 -0.881 0.839 -3.038 -1.5 -0.7 0.5 0.0
O -0.651 1.756 -1.951 -0.651 1.756 -1.951 0.2 -0.3 0.2 0.0
C -0.027 0.483 -1.917 -0.027 0.483 -1.917 2.5 1.2 1.6 0.0
O -0.512 -0.433 -1.015 -0.512 -0.433 -1.015 -2.8 -13.2 9.9 0.0
C 0.018 -0.361 0.255 0.018 -0.361 0.255 27.4 105.9 -38.7 0.0
C 0.644 0.777 0.747 0.644 0.777 0.747 3.2 18.8 -9.5 0.0
C 1.151 0.759 2.044 1.151 0.759 2.044 0.7 0.6 1.3 0.0
C 1.022 -0.371 2.840 1.022 -0.371 2.840 10.2 4.8 21.1 0.0
C 0.377 -1.497 2.336 0.377 -1.497 2.336 53.4 27.4 109.6 0.0
C -0.025 -1.326 1.125 -0.124 -1.498 1.042 -129.4 -214.5 -119.1 29.8
H -2.571 -0.439 -2.095 -2.571 -0.439 -2.095 0.0 0.0 -0.3 0.0
H -0.431 1.142 -3.974 -0.431 1.142 -3.974 0.4 -0.1 -0.4 0.0
H 1.057 0.500 -1.983 1.057 0.500 -1.983 -0.5 -0.1 -0.1 0.0
H 0.715 1.671 0.145 0.715 1.671 0.145 1.6 2.3 1.5 0.0
H 1.639 1.641 2.431 1.639 1.641 2.431 -0.1 -0.2 0.0 0.0
H 1.417 -0.376 3.846 1.417 -0.376 3.846 1.1 2.6 0.7 0.0
H 0.271 -2.382 2.948 0.271 -2.382 2.948 -3.6 -0.5 -8.1 0.0
H -0.618 -2.364 0.628 -0.618 -2.364 0.628 36.7 65.8 29.6 0.0

Sum of the work: 29.8 kcal/mol. Energy above the relaxed shape: 32.6 kcal/mol